Calculated bond lengths and angles (isolated molecules, atoms numbered as in the SMILES, hydrogens last)

O=C(C#C[C@@]12CCCCN[C@@H]1NCC2)c1cnncn1

{"bond": "O1=C2", "length_angstrom": 1.214}
{"bond": "C2-C3", "length_angstrom": 1.436}
{"bond": "C3#C4", "length_angstrom": 1.211}
{"bond": "C4-C5", "length_angstrom": 1.461}
{"bond": "C5-C6", "length_angstrom": 1.531}
{"bond": "C6-C7", "length_angstrom": 1.530}
{"bond": "C7-C8", "length_angstrom": 1.528}
{"bond": "C8-C9", "length_angstrom": 1.521}
{"bond": "C9-N10", "length_angstrom": 1.460}
{"bond": "N10-C11", "length_angstrom": 1.453}
{"bond": "C11-N12", "length_angstrom": 1.457}
{"bond": "N12-C13", "length_angstrom": 1.478}
{"bond": "C13-C14", "length_angstrom": 1.524}
{"bond": "C2-C15", "length_angstrom": 1.509}
{"bond": "C15:C16", "length_angstrom": 1.398}
{"bond": "C16:N17", "length_angstrom": 1.327}
{"bond": "N17:N18", "length_angstrom": 1.334}
{"bond": "N18:C19", "length_angstrom": 1.328}
{"bond": "C19:N20", "length_angstrom": 1.339}
{"bond": "C11-C5", "length_angstrom": 1.556}
{"bond": "N20:C15", "length_angstrom": 1.324}
{"bond": "C14-C5", "length_angstrom": 1.538}

{"angle": "O1-C2-C3", "value_degrees": 124.7}
{"angle": "O1-C2-C15", "value_degrees": 119.7}
{"angle": "C3-C2-C15", "value_degrees": 115.6}
{"angle": "C2-C3-C4", "value_degrees": 173.4}
{"angle": "C3-C4-C5", "value_degrees": 173.2}
{"angle": "C4-C5-C6", "value_degrees": 112.2}
{"angle": "C4-C5-C11", "value_degrees": 105.4}
{"angle": "C4-C5-C14", "value_degrees": 109.0}
{"angle": "C6-C5-C11", "value_degrees": 116.0}
{"angle": "C6-C5-C14", "value_degrees": 113.2}
{"angle": "C11-C5-C14", "value_degrees": 100.1}
{"angle": "C5-C6-C7", "value_degrees": 114.8}
{"angle": "C6-C7-C8", "value_degrees": 112.8}
{"angle": "C7-C8-C9", "value_degrees": 115.2}

O=C(C#C[C@@]12CCCCN[C@H]1NCC2)c1cnncn1

{"bond": "O1=C2", "length_angstrom": 1.214}
{"bond": "C2-C3", "length_angstrom": 1.434}
{"bond": "C3#C4", "length_angstrom": 1.210}
{"bond": "C4-C5", "length_angstrom": 1.461}
{"bond": "C5-C6", "length_angstrom": 1.525}
{"bond": "C6-C7", "length_angstrom": 1.528}
{"bond": "C7-C8", "length_angstrom": 1.532}
{"bond": "C8-C9", "length_angstrom": 1.528}
{"bond": "C9-N10", "length_angstrom": 1.463}
{"bond": "N10-C11", "length_angstrom": 1.440}
{"bond": "C11-N12", "length_angstrom": 1.454}
{"bond": "N12-C13", "length_angstrom": 1.476}
{"bond": "C13-C14", "length_angstrom": 1.551}
{"bond": "C2-C15", "length_angstrom": 1.510}
{"bond": "C15:C16", "length_angstrom": 1.398}
{"bond": "C16:N17", "length_angstrom": 1.327}
{"bond": "N17:N18", "length_angstrom": 1.334}
{"bond": "N18:C19", "length_angstrom": 1.328}
{"bond": "C19:N20", "length_angstrom": 1.339}
{"bond": "C11-C5", "length_angstrom": 1.558}
{"bond": "N20:C15", "length_angstrom": 1.323}
{"bond": "C14-C5", "length_angstrom": 1.539}

{"angle": "O1-C2-C3", "value_degrees": 125.1}
{"angle": "O1-C2-C15", "value_degrees": 119.7}
{"angle": "C3-C2-C15", "value_degrees": 115.3}
{"angle": "C2-C3-C4", "value_degrees": 171.5}
{"angle": "C3-C4-C5", "value_degrees": 174.3}
{"angle": "C4-C5-C6", "value_degrees": 111.5}
{"angle": "C4-C5-C11", "value_degrees": 106.7}
{"angle": "C4-C5-C14", "value_degrees": 108.2}
{"angle": "C6-C5-C11", "value_degrees": 114.9}
{"angle": "C6-C5-C14", "value_degrees": 115.1}
{"angle": "C11-C5-C14", "value_degrees": 99.4}
{"angle": "C5-C6-C7", "value_degrees": 113.7}
{"angle": "C6-C7-C8", "value_degrees": 112.6}
{"angle": "C7-C8-C9", "value_degrees": 116.2}

O=C(C#Cc1ccccc1)C1CCCCCC1

{"bond": "O1=C2", "length_angstrom": 1.214}
{"bond": "C2-C3", "length_angstrom": 1.455}
{"bond": "C3#C4", "length_angstrom": 1.212}
{"bond": "C4-C5", "length_angstrom": 1.428}
{"bond": "C5:C6", "length_angstrom": 1.399}
{"bond": "C6:C7", "length_angstrom": 1.388}
{"bond": "C7:C8", "length_angstrom": 1.392}
{"bond": "C8:C9", "length_angstrom": 1.392}
{"bond": "C9:C10", "length_angstrom": 1.388}
{"bond": "C2-C11", "length_angstrom": 1.517}
{"bond": "C11-C12", "length_angstrom": 1.541}
{"bond": "C12-C13", "length_angstrom": 1.530}
{"bond": "C13-C14", "length_angstrom": 1.528}
{"bond": "C14-C15", "length_angstrom": 1.525}
{"bond": "C15-C16", "length_angstrom": 1.528}
{"bond": "C16-C17", "length_angstrom": 1.530}
{"bond": "C10:C5", "length_angstrom": 1.399}
{"bond": "C17-C11", "length_angstrom": 1.528}

{"angle": "O1-C2-C3", "value_degrees": 120.8}
{"angle": "O1-C2-C11", "value_degrees": 123.7}
{"angle": "C3-C2-C11", "value_degrees": 115.5}
{"angle": "C2-C3-C4", "value_degrees": 178.6}
{"angle": "C3-C4-C5", "value_degrees": 179.0}
{"angle": "C4-C5-C6", "value_degrees": 120.2}
{"angle": "C4-C5-C10", "value_degrees": 120.3}
{"angle": "C6-C5-C10", "value_degrees": 119.6}
{"angle": "C5-C6-C7", "value_degrees": 120.0}
{"angle": "C6-C7-C8", "value_degrees": 120.2}
{"angle": "C7-C8-C9", "value_degrees": 120.0}
{"angle": "C8-C9-C10", "value_degrees": 120.1}
{"angle": "C9-C10-C5", "value_degrees": 120.1}
{"angle": "C2-C11-C12", "value_degrees": 107.8}